Acidities, computed (isolated molecules, 298.15 K, machine-learned potential, ±1.9 kJ/mol):

COC(=O)COB(O)O

| ion formed | atom | deprotonation enthalpy (kJ/mol) |
| --- | --- | --- |
| COC(=O)COB([O-])O | O | 1474.9 |
| COC(=O)[CH-]OB(O)O | C | 1495.9 |

COCCOB(O)O

| ion formed | atom | deprotonation enthalpy (kJ/mol) |
| --- | --- | --- |
| COCCOB([O-])O | O | 1488.9 |

N#CCOB(O)O

| ion formed | atom | deprotonation enthalpy (kJ/mol) |
| --- | --- | --- |
| N#CCOB([O-])O | O | 1445.0 |
| N#C[CH-]OB(O)O | C | 1506.5 |

NCCOB(O)O

| ion formed | atom | deprotonation enthalpy (kJ/mol) |
| --- | --- | --- |
| NCCOB([O-])O | O | 1487.3 |
| [NH-]CCOB(O)O | N | 1630.7 |

NCOB(O)O

| ion formed | atom | deprotonation enthalpy (kJ/mol) |
| --- | --- | --- |
| NCOB([O-])O | O | 1482.3 |

O=C(O)CCOB(O)O

| ion formed | atom | deprotonation enthalpy (kJ/mol) |
| --- | --- | --- |
| O=C([O-])CCOB(O)O | O | 1375.5 |
| O=C(O)CCOB([O-])O | O | 1434.6 |
| O=C(O)[CH-]COB(O)O | C | 1454.8 |

O=[N+]([O-])COB(O)O

| ion formed | atom | deprotonation enthalpy (kJ/mol) |
| --- | --- | --- |
| O=[N+]([O-])[CH-]OB(O)O | C | 1436.0 |
| O=[N+]([O-])COB([O-])O | O | 1439.0 |

OB(O)OCBr

| ion formed | atom | deprotonation enthalpy (kJ/mol) |
| --- | --- | --- |
| [O-]B(O)OCBr | O | 1449.4 |